## Computed geometry (gas phase, Å, at the energy minimum)

18
C6H5N5O2
O -0.264 0.561 -4.354
H -0.716 -1.659 3.814
N 0.029 -1.273 0.758
N -0.166 -0.479 -0.299
C -0.426 0.593 2.138
N -0.615 1.391 1.108
C 0.139 -1.671 3.140
O -0.669 1.593 -1.135
N -1.101 0.923 -3.294
C -0.459 0.783 -0.066
H -0.543 1.023 3.125
H 0.294 -2.684 2.780
H 1.016 -1.360 3.706
C -0.252 1.128 -2.332
N 1.068 0.947 -2.636
C 0.980 0.599 -3.875
H 1.775 0.346 -4.553
C -0.089 -0.762 1.975

Structure: Cc1cnc(Oc2ncon2)nn1

25
C8H13N2OP
C -0.270 -1.127 -0.110
H 2.593 -2.578 -0.381
C 3.341 -0.175 -0.776
C -0.787 0.138 0.155
N 1.663 -2.479 -0.766
H 1.846 2.013 -0.181
O 0.918 -3.589 -0.298
C 1.082 -1.253 -0.415
H 0.693 -4.058 -1.105
H -2.274 2.477 -0.494
N -0.037 1.249 0.130
H -0.907 -1.996 -0.067
C -2.410 1.269 2.118
H -1.727 2.106 1.975
H -3.392 1.639 2.411
C 1.881 -0.105 -0.447
C -3.004 1.671 -0.572
H 3.895 -0.755 -0.033
C 1.255 1.103 -0.166
P -2.577 0.297 0.569
H -2.036 0.627 2.915
H -3.031 1.304 -1.597
H 3.774 0.822 -0.802
H -3.996 2.044 -0.317
H 3.505 -0.645 -1.747

Structure: Cc1cnc(P(C)C)cc1NO

43
C14H21BrFN3O2S
H 0.776 2.757 2.332
H 1.580 0.485 0.594
N 2.032 -3.455 0.595
H -2.692 2.438 0.836
C 0.132 -0.353 -3.044
H 0.485 1.361 -4.295
H 1.267 1.860 -2.104
C -0.911 -0.983 2.303
C -0.336 1.371 0.128
S 1.425 -3.985 -0.811
F 0.006 -2.005 2.389
H -2.819 1.827 2.482
N 1.414 -1.359 -1.304
H -1.015 -1.780 -4.174
C -0.384 0.399 2.432
H 0.677 0.413 2.647
H 1.325 -3.060 1.202
O 2.507 -4.520 -1.568
H -1.702 -1.225 1.609
C -0.866 1.553 1.558
H -0.785 0.454 -0.264
C 0.893 -2.512 -1.697
C -0.304 2.804 2.231
H 2.820 -2.838 0.463
H 2.680 0.980 -1.533
H -0.713 2.194 -0.485
H -1.041 0.533 -4.595
H -2.815 0.704 1.114
H -2.217 0.090 3.714
H -0.751 2.946 3.211
C 1.592 1.035 -1.473
H 1.641 2.224 0.309
C -2.389 1.631 1.500
H -0.854 1.554 -3.171
C 1.030 -0.264 -1.976
C -1.200 -0.229 3.551
C -0.344 0.841 -3.818
C -0.320 -1.632 -3.356
H -0.656 -0.530 4.433
O 0.260 -4.741 -0.510
N 0.045 -2.727 -2.690
C 1.178 1.292 -0.020
Br -0.649 4.456 1.255

Structure: Cc1cnc(S(N)(=O)=O)nc1CCC[C@](C)(CBr)[C@H]1C[C@@H]1F